## Geometry and vibrations (computed, isolated molecules, Å, at the energy minimum)

### CN(C)C[C@@H](S)CN, C5H14N2S

22
CN(C)C[C@@H](S)CN C5H14N2S
C 1.2635 -1.9777 -0.1119
H 1.4349 1.5969 0.4137
H -2.1345 2.5089 1.3130
H -2.7419 0.8441 1.2273
H 0.4267 -2.6203 -0.3952
N 2.4470 -2.4334 -0.8234
H -1.6390 2.5436 -0.9713
C -1.8424 1.4620 1.3713
S 2.2339 0.5710 0.0837
H -1.4470 1.2679 2.3666
C -1.3078 1.5071 -0.9514
H -2.1524 0.8666 -1.2493
H 1.4357 -2.1221 0.9559
H -0.1584 -0.3996 1.5243
H 2.3530 -2.2647 -1.8165
C 0.8472 -0.5269 -0.3503
H -0.5116 1.3958 -1.6844
H 3.2627 -1.9207 -0.5147
H -1.1970 -0.8849 0.1722
N -0.8194 1.1868 0.3781
C -0.3876 -0.1972 0.4760
H 0.6346 -0.4033 -1.4141

Vibrational wavenumbers, cm⁻¹: 52, 86, 125, 144, 212, 257, 259, 290, 318, 334, 341, 395, 415, 473, 553, 658, 837, 865, 886, 906, 998, 1052, 1070, 1079, 1101, 1121, 1130, 1167, 1180, 1218, 1293, 1308, 1320, 1336, 1391, 1402, 1414, 1444, 1469, 1487, 1493, 1495, 1505, 1511, 1518, 1664, 2664, 2912, 2944, 2950, 3034, 3043, 3065, 3080, 3087, 3089, 3128, 3132, 3501, 3587
Zero-point energy: 5.318 eV
Entropy at 298.15 K (vibrations below 60 cm^-1 counted as 60): 416.9 J/(mol K)
Rotational constants (GHz): 2.854, 0.904, 0.815

### C=C[C@@H](S/C=C\C(F)F)C(=O)OC, C8H10F2O2S

23
C=C[C@@H](S/C=C\C(F)F)C(=O)OC C8H10F2O2S
C -0.0769 -0.6096 -0.9871
C 1.1526 2.0860 1.6831
H -1.4386 -4.4902 0.4822
O -1.9324 -0.8424 0.5282
H 0.3831 -1.2961 -1.6953
F 3.4172 2.0745 2.3054
H -0.0289 0.0618 -3.6264
H -1.2546 1.2436 -1.0687
C 0.5336 1.0273 1.1533
C 2.5417 2.4911 1.3456
H 0.6420 2.7036 2.4094
C -0.6955 0.5541 -1.6879
C -1.7187 -3.4584 0.6555
H -2.7587 -3.2887 0.3915
C -0.5810 0.7496 -2.9996
F 2.6211 3.8488 1.3140
O -0.8598 -2.6816 -0.1917
H -1.0343 1.6051 -3.4774
C -1.0719 -1.3651 -0.1363
S 1.3229 -0.1219 0.0928
H -1.5619 -3.1850 1.6953
H -0.4868 0.7894 1.4262
H 2.8861 2.1040 0.3880

Vibrational wavenumbers, cm⁻¹: 21, 31, 47, 51, 87, 113, 116, 148, 161, 194, 235, 256, 292, 328, 387, 415, 450, 498, 542, 617, 648, 684, 748, 763, 775, 838, 928, 948, 967, 979, 1013, 1043, 1070, 1093, 1144, 1172, 1186, 1191, 1224, 1230, 1245, 1320, 1346, 1360, 1384, 1426, 1463, 1480, 1497, 1507, 1665, 1690, 1782, 3069, 3107, 3108, 3149, 3154, 3175, 3185, 3187, 3198, 3244
Zero-point energy: 4.673 eV
Entropy at 298.15 K (vibrations below 60 cm^-1 counted as 60): 514.8 J/(mol K)
Rotational constants (GHz): 1.165, 0.332, 0.292

### CCOc1ccc(CN[C@@H]2CC[C@@H]3NCC[C@@]3(S(C)(=O)=O)C2)cc1, C18H28N2O3S

52
CCOc1ccc(CN[C@@H]2CC[C@@H]3NCC[C@@]3(S(C)(=O)=O)C2)cc1 C18H28N2O3S
C 1.3215 2.1351 2.0272
H -3.1723 -1.0681 -2.6070
H -2.0370 -5.2754 -3.2358
C -2.6809 -4.9677 -2.4074
C -2.1402 -1.3751 -2.5152
C 0.4875 -2.2115 -2.2884
C 1.5319 0.2738 0.2418
H 2.9546 4.2478 0.7686
H 2.2855 -0.3217 -2.2873
C -1.1150 -0.4501 -2.4713
H 2.6782 0.5384 2.0359
H -4.6498 -5.3502 -1.6463
C 0.2200 -0.8526 -2.3471
C 0.6108 2.8764 4.2418
H 1.2589 0.8688 -3.0667
H 0.3507 3.9149 4.4196
H 2.3703 3.7049 3.1869
O -2.9292 -3.5720 -2.4887
H -1.3532 0.6060 -2.5199
C 0.3026 -0.4117 0.8769
S 0.7144 3.5412 1.0284
H -1.4158 -0.0478 2.1293
H -1.0622 2.8715 3.0714
C 1.3167 0.1784 -2.2231
O 0.3697 4.6138 1.9237
C -0.5336 -3.1646 -2.3331
C -4.0163 -5.6653 -2.4725
H 3.0743 1.6922 0.7760
C -0.6582 0.5364 1.6063
H 1.5127 -2.5484 -2.1945
H -1.1693 1.1984 0.9110
O -0.2961 3.1181 0.0916
C 2.2448 1.1818 1.2641
H 0.6761 -1.1381 1.6068
C 2.1215 4.0603 0.0956
H -3.8765 -6.7434 -2.4134
H -2.1647 -5.1947 -1.4705
H 2.3515 3.2972 -0.6430
H 0.8041 2.3955 5.2001
H 2.5865 2.0472 3.7506
C -1.8538 -2.7424 -2.4416
N 1.3095 0.9940 -1.0123
C 0.1529 1.3138 2.6185
H -0.2302 -0.9783 0.1168
N -0.5106 2.1844 3.5728
H -0.2845 -4.2130 -2.2803
H 0.6774 0.5596 3.2244
C 1.8687 2.7499 3.3259
H 0.4659 1.5514 -0.9613
H -4.5219 -5.4299 -3.4065
H 1.8048 4.9882 -0.3764
H 2.2476 -0.5169 -0.0024

Vibrational wavenumbers, cm⁻¹: 10, 21, 37, 61, 68, 80, 106, 121, 153, 159, 173, 180, 198, 227, 240, 254, 272, 281, 293, 300, 306, 318, 347, 350, 375, 390, 410, 425, 432, 436, 464, 506, 517, 530, 550, 568, 594, 615, 646, 699, 712, 731, 738, 766, 786, 794, 813, 818, 839, 844, 850, 858, 874, 902, 916, 941, 946, 947, 968, 974, 979, 980, 986, 1009, 1028, 1033, 1067, 1090, 1092, 1098, 1117, 1127, 1134, 1146, 1152, 1155, 1163, 1180, 1190, 1194, 1205, 1230, 1233, 1241, 1262, 1279, 1284, 1301, 1310, 1316, 1324, 1332, 1335, 1343, 1347, 1356, 1362, 1364, 1372, 1375, 1380, 1399, 1403, 1421, 1433, 1455, 1456, 1470, 1474, 1482, 1487, 1490, 1494, 1496, 1508, 1510, 1511, 1529, 1534, 1553, 1629, 1663, 2952, 3009, 3011, 3021, 3030, 3034, 3051, 3053, 3054, 3055, 3066, 3067, 3076, 3098, 3118, 3119, 3130, 3134, 3140, 3144, 3160, 3163, 3165, 3170, 3203, 3218, 3507, 3526
Zero-point energy: 12.279 eV
Entropy at 298.15 K (vibrations below 60 cm^-1 counted as 60): 653.8 J/(mol K)
Rotational constants (GHz): 0.501, 0.103, 0.096

### CC(=O)C[C@@H](N)Cc1ccc(N)cc1, C11H16N2O

30
CC(=O)C[C@@H](N)Cc1ccc(N)cc1 C11H16N2O
N 4.7930 -0.0252 2.1753
C 3.1561 0.9737 0.6860
C 0.0689 -0.4391 -1.0316
C 1.3354 -0.3491 -0.2253
C -3.5831 0.7857 -0.6248
H -2.6058 -0.9304 -1.4169
H -2.0650 -0.0439 1.4696
C -4.8662 0.6159 -1.3964
H -5.1731 -0.4297 -1.3551
C 3.6721 -0.1431 1.3475
N -1.3955 -0.5601 0.9128
H 5.4061 0.7344 1.9310
H -4.7170 0.8667 -2.4465
H -0.5445 -0.6214 1.4588
C -2.3591 0.1142 -1.2062
C 1.8573 -1.4562 0.4400
H -2.1595 0.5889 -2.1727
H 5.3079 -0.8816 2.2939
H 1.3567 -2.4121 0.3510
H 3.3893 -2.2366 1.7253
H 3.6576 1.9286 0.7805
C 3.0075 -1.3613 1.2155
H -5.6429 1.2407 -0.9672
C -1.1311 0.1817 -0.3167
H 0.2037 0.0682 -1.9900
H 1.6301 1.7458 -0.5915
C 2.0087 0.8659 -0.0857
H -0.1607 -1.4863 -1.2410
H -0.9067 1.2386 -0.1230
O -3.5400 1.4272 0.4037

Vibrational wavenumbers, cm⁻¹: 32, 37, 47, 68, 103, 110, 144, 193, 243, 268, 305, 339, 349, 361, 406, 417, 447, 462, 484, 507, 556, 619, 638, 652, 731, 782, 824, 831, 832, 846, 868, 882, 920, 954, 964, 972, 995, 1020, 1034, 1073, 1102, 1143, 1164, 1176, 1192, 1199, 1238, 1253, 1284, 1302, 1305, 1341, 1356, 1370, 1394, 1398, 1432, 1444, 1470, 1474, 1484, 1486, 1559, 1633, 1656, 1658, 1675, 1770, 2981, 3020, 3029, 3045, 3066, 3080, 3116, 3162, 3163, 3167, 3179, 3183, 3495, 3566, 3577, 3668
Zero-point energy: 6.991 eV
Entropy at 298.15 K (vibrations below 60 cm^-1 counted as 60): 505.1 J/(mol K)
Rotational constants (GHz): 2.207, 0.253, 0.250